Calculated conformers (isolated molecules, atoms numbered as in the SMILES, hydrogens last, from a machine-learned potential, ±0.4 kJ/mol):

CC(=O)[C@H]1[C@H](Br)C[C@H](Cl)[C@]1(F)Br

{"conformer": "1", "shape": "C1-C2-C4-C5 152°", "delta_e_kj_per_mol": 0.0}
{"conformer": "2", "shape": "C1-C2-C4-C5 151°", "delta_e_kj_per_mol": 2.6}
{"conformer": "3", "shape": "C1-C2-C4-C5 -33°", "delta_e_kj_per_mol": 11.6}
{"conformer": "4", "shape": "C1-C2-C4-C5 -61°", "delta_e_kj_per_mol": 21.2}

CC(=O)[C@H]1[C@H](Br)C[C@@H](Cl)[C@@]1(F)Br

{"conformer": "1", "shape": "C1-C2-C4-C5 177°", "delta_e_kj_per_mol": 0.0}
{"conformer": "2", "shape": "C1-C2-C4-C5 150°", "delta_e_kj_per_mol": 7.2}
{"conformer": "3", "shape": "C1-C2-C4-C5 -12°", "delta_e_kj_per_mol": 13.4}
{"conformer": "4", "shape": "C1-C2-C4-C5 -38°", "delta_e_kj_per_mol": 15.5}